## Reaction enthalpies from bond strengths (computed, gas phase, 298.15 K, bond dissociation enthalpies in kJ/mol, ±2 kJ/mol)

C=NOC(=O)CCF + water (O) → C=NOC(=O)CO + fluoromethane (CF); broken C-C in C=NOC(=O)CCF 368.1, O-H in water (O) 496.4; formed C-O in C=NOC(=O)CO 382.1, C-H in fluoromethane (CF) 422.7; ΔH 864.5 - 804.8 = 59.7 kJ/mol

CCC1CCCC(O)C1 + ammonia (N) → NC1CCCC(O)C1 + ethane (CC); broken C-C in CCC1CCCC(O)C1 366.6, N-H in ammonia (N) 448.6; formed C-N in NC1CCCC(O)C1 368.7, C-H in ethane (CC) 422.8; ΔH 815.2 - 791.5 = 23.7 kJ/mol

O=C1CC(F)CCN1S + hydrogen ([H][H]) → hydrogen sulfide (S) + O=C1CC(F)CCN1; broken S-N in O=C1CC(F)CCN1S 288.2, H-H in hydrogen ([H][H]) 435.4; formed S-H in hydrogen sulfide (S) 380.5, N-H in O=C1CC(F)CCN1 452.4; ΔH 723.6 - 832.9 = -109.3 kJ/mol